Conformers, calculated (gas phase, atoms numbered as in the SMILES, hydrogens last, ±0.1 kcal/mol)

**C=C[C@@H]1C(=O)NC(=O)[C@@H]1C(C)C**

conformer: shape | ΔE (kcal/mol)
1: C1-C2-C3-C4 -127°; C7-C9-C10-C11 -49° | 0.00
2: C1-C2-C3-C4 2°; C7-C9-C10-C11 -50° | 0.59
3: C1-C2-C3-C4 -120°; C7-C9-C10-C11 174° | 1.90
4: C1-C2-C3-C4 -123°; C7-C9-C10-C11 -61° | 2.08

**NN[C@@H]1CN[C@@H](Oc2ccccc2/N=C/[C@@H]2CCC[C@@H]3O[C@H]23)O1**

1: H24-N1-N2-C3 -158°; N1-N2-C3-C4 58°; N5-C6-O7-C8 -76°; C6-O7-C8-C9 104°; C12-C13-N14-C15 121° | 0.00
2: H24-N1-N2-C3 153°; N1-N2-C3-C4 -80°; N5-C6-O7-C8 -79°; C6-O7-C8-C9 101°; C12-C13-N14-C15 123° | 3.29
3: H24-N1-N2-C3 -77°; N1-N2-C3-C4 180°; N5-C6-O7-C8 172°; C6-O7-C8-C9 75°; C12-C13-N14-C15 52° | 3.44
4: H24-N1-N2-C3 -32°; N1-N2-C3-C4 168°; N5-C6-O7-C8 -90°; C6-O7-C8-C9 36°; C12-C13-N14-C15 -128° | 3.59
5: H24-N1-N2-C3 -32°; N1-N2-C3-C4 -86°; N5-C6-O7-C8 -175°; C6-O7-C8-C9 76°; C12-C13-N14-C15 127° | 5.79